**Calculated conformers (gas phase, atoms numbered as in the SMILES, hydrogens last, from a machine-learned potential, ±0.4 kJ/mol)**

**OCC/C=C\C=N\c1ccc(C(F)(F)F)cc1**

| conformer | shape | relative energy (kJ/mol) |
| --- | --- | --- |
| 1 | H18-O1-C2-C3 66°; O1-C2-C3-C4 -63°; C2-C3-C4-C5 91°; C4-C5-C6-N7 -174°; C6-N7-C8-C9 140° | 0.00 |
| 2 | H18-O1-C2-C3 -26°; O1-C2-C3-C4 -59°; C2-C3-C4-C5 98°; C4-C5-C6-N7 -30°; C6-N7-C8-C9 141°; hydrogen bond O1-H···N7 1.95 Å | 1.22 |
| 3 | H18-O1-C2-C3 -28°; O1-C2-C3-C4 -59°; C2-C3-C4-C5 98°; C4-C5-C6-N7 -30°; C6-N7-C8-C9 47°; hydrogen bond O1-H···N7 1.98 Å | 3.49 |
| 4 | H18-O1-C2-C3 -174°; O1-C2-C3-C4 70°; C2-C3-C4-C5 -93°; C4-C5-C6-N7 -178°; C6-N7-C8-C9 140° | 6.55 |
| 5 | H18-O1-C2-C3 176°; O1-C2-C3-C4 -62°; C2-C3-C4-C5 -120°; C4-C5-C6-N7 178°; C6-N7-C8-C9 -88° | 11.85 |

**OCC/C=C/C=N/c1ccc(Cl)cc1**

| conformer | shape | relative energy (kJ/mol) |
| --- | --- | --- |
| 1 | H15-O1-C2-C3 54°; O1-C2-C3-C4 -66°; C2-C3-C4-C5 107°; C4-C5-C6-N7 179°; C6-N7-C8-C9 -43° | 0.00 |
| 2 | H15-O1-C2-C3 -66°; O1-C2-C3-C4 -174°; C2-C3-C4-C5 -115°; C4-C5-C6-N7 -180°; C6-N7-C8-C9 42° | 4.45 |
| 3 | H15-O1-C2-C3 179°; O1-C2-C3-C4 -63°; C2-C3-C4-C5 124°; C4-C5-C6-N7 -178°; C6-N7-C8-C9 44° | 4.93 |
| 4 | H15-O1-C2-C3 -177°; O1-C2-C3-C4 63°; C2-C3-C4-C5 121°; C4-C5-C6-N7 179°; C6-N7-C8-C9 -91° | 7.97 |
| 5 | H15-O1-C2-C3 178°; O1-C2-C3-C4 175°; C2-C3-C4-C5 117°; C4-C5-C6-N7 180°; C6-N7-C8-C9 -92° | 10.22 |

**OCC/C=C/C=N\c1ccc(Cl)cc1**

| conformer | shape | relative energy (kJ/mol) |
| --- | --- | --- |
| 1 | H15-O1-C2-C3 54°; O1-C2-C3-C4 -65°; C2-C3-C4-C5 109°; C4-C5-C6-N7 -179°; C6-N7-C8-C9 88° | 0.00 |
| 2 | H15-O1-C2-C3 -179°; O1-C2-C3-C4 62°; C2-C3-C4-C5 124°; C4-C5-C6-N7 -180°; C6-N7-C8-C9 106° | 0.95 |
| 3 | H15-O1-C2-C3 -178°; O1-C2-C3-C4 63°; C2-C3-C4-C5 121°; C4-C5-C6-N7 179°; C6-N7-C8-C9 91° | 1.14 |
| 4 | H15-O1-C2-C3 -70°; O1-C2-C3-C4 -61°; C2-C3-C4-C5 -125°; C4-C5-C6-N7 -180°; C6-N7-C8-C9 -91° | 3.16 |
| 5 | H15-O1-C2-C3 -178°; O1-C2-C3-C4 -177°; C2-C3-C4-C5 -117°; C4-C5-C6-N7 -180°; C6-N7-C8-C9 -92° | 3.64 |

**OCC/C=C\C=N/c1ccc(Cl)cc1**

| conformer | shape | relative energy (kJ/mol) |
| --- | --- | --- |
| 1 | H15-O1-C2-C3 60°; O1-C2-C3-C4 -65°; C2-C3-C4-C5 98°; C4-C5-C6-N7 -177°; C6-N7-C8-C9 68° | 0.00 |
| 2 | H15-O1-C2-C3 63°; O1-C2-C3-C4 -65°; C2-C3-C4-C5 96°; C4-C5-C6-N7 179°; C6-N7-C8-C9 -80° | 0.02 |
| 3 | H15-O1-C2-C3 177°; O1-C2-C3-C4 176°; C2-C3-C4-C5 105°; C4-C5-C6-N7 179°; C6-N7-C8-C9 93° | 5.05 |